Enthalpies of isomers (calculated, isolated molecules, 298.15 K)

C13H25NOS (±0.03 eV):

| isomer | relative enthalpy (eV) |
| --- | --- |
| CS[C@H]1CC[C@H](C(C)(C)C)C[C@@H]1NC(C)=O | 0.000 |
| CCOC1(CN[C@H]2CCSC2)CCCCC1 | 1.305 |

C8H12ClNO (±0.02 eV):

| isomer | relative enthalpy (eV) |
| --- | --- |
| NC(=O)[C@H]1C=CCC[C@@H]1CCl | 0.000 |
| CC(=O)N[C@H]1CCC=C[C@H]1Cl | 0.036 |
| CC(=O)NC1=CCC[C@H]1CCl | 0.179 |
| CC(=O)N[C@H]1CCC=C1CCl | 0.224 |
| CC(=O)N/C(=C\CCl)C1CC1 | 1.242 |
| C=C[C@H](Cl)N/C=C\CC(C)=O | 1.486 |
| O=C(CCCl)/N=C/C1CCC1 | 1.492 |
| CC#CCC(=O)N(C)CCCl | 1.819 |

C10H18OSi (±0.01 eV):

| isomer | relative enthalpy (eV) |
| --- | --- |
| C=CC(=C)CO/C=C/[Si](C)(C)C | 0.000 |
| C=CC(=C)CO/C=C\[Si](C)(C)C | 0.066 |

C15H24N4O4S (±0.015 eV):

| isomer | relative enthalpy (eV) |
| --- | --- |
| CS[C@H]1OC[C@@H](C(=O)N(C)c2ccncc2NO)C[C@H](C)[C@@H]1NO | 0.000 |
| CS[C@H]1OC[C@H](C(=O)N(C)c2ccncc2NO)C[C@@H](C)[C@@H]1NO | 0.027 |
| CS[C@H]1OC[C@H](C(=O)N(C)c2ccncc2NO)C[C@H](C)[C@H]1NO | 0.101 |
| CS[C@H]1OC[C@H](C(=O)N(C)c2ccncc2NO)C[C@@H](C)[C@H]1NO | 0.198 |

C5H10O4S (±0.009 eV):

| isomer | relative enthalpy (eV) |
| --- | --- |
| O=C(O)CC[C@H](O)[C@@H](O)S | 0.000 |
| O=C(O)CC[C@H](O)[C@H](O)S | 0.002 |

C7H7Br (±0.008 eV):

| isomer | relative enthalpy (eV) |
| --- | --- |
| Br[C@H]1[C@@H]2C=CC=C[C@H]12 | 0.000 |
| Br[C@@H]1[C@@H]2C=CC=C[C@H]12 | 0.041 |